Electron affinities of radicals (computed, gas phase, 298.15 K, ±0.6 kcal/mol)

radical: anion | electron affinity (kcal/mol)
N[C](Cc1ccccc1)C(=O)NCCO: N[C-](Cc1ccccc1)C(=O)NCCO | 33.8
NC(Cc1ccccc1)C(=O)[N]CCO: NC(Cc1ccccc1)C(=O)[N-]CCO | 78.7
NC(Cc1ccccc1)C(=O)NCC[O]: NC(Cc1ccccc1)C(=O)NCC[O-] | 61.7
[NH]CCC(Cl)Cl: [NH-]CCC(Cl)Cl | 28.8
[SiH3]C1=N[N]CC1: [SiH3]C1=N[N-]CC1 | 38.0